**Addition of water to the C≡N bond with O by substituent (calculated, isolated molecules, 298.15 K, ±3 kJ/mol)**

substituent: molecule | product | reaction enthalpy (kJ/mol)
- nitro: CS(=O)(=O)C(O)(C#N)C[N+](=O)[O-] | CS(=O)(=O)C(O)(C[N+](=O)[O-])C(N)=O | -116.4
- amino: CS(=O)(=O)C(O)(C#N)CN | CS(=O)(=O)C(O)(CN)C(N)=O | -99.1
- 2-oxopropyl: CC(=O)CCC(O)(C#N)S(C)(=O)=O | CC(=O)CCC(O)(C(N)=O)S(C)(=O)=O | -96.4
- ethyl: CCCC(O)(C#N)S(C)(=O)=O | CCCC(O)(C(N)=O)S(C)(=O)=O | -106.2
- methylsulfonyl: CS(=O)(=O)CC(O)(C#N)S(C)(=O)=O | CS(=O)(=O)CC(O)(C(N)=O)S(C)(=O)=O | -106.2